Proton affinities (computed, gas phase, 298.15 K, from a machine-learned potential, ±0.6 kcal/mol)

CCc1ccc2nc(C(=O)OC)[nH]c2c1

ion formed: atom, proton affinity (kcal/mol)
- CCc1ccc2[nH+]c(C(=O)OC)[nH]c2c1: N, 229.4
- CCc1ccc2nc(C(=[OH+])OC)[nH]c2c1: O, 209.2
- CCc1ccc2nc(C(=O)[OH+]C)[nH]c2c1: O, 192.3

CCc1ccc2nc(CC)[nH]c2c1

- CCc1ccc2[nH+]c(CC)[nH]c2c1: N, 235.6

CCc1ccc2nc(CO)[nH]c2c1

- CCc1ccc2[nH+]c(CO)[nH]c2c1: N, 233.4

CCc1ccc2nc(Cc3ccccc3)[nH]c2c1

- CCc1ccc2[nH+]c(Cc3ccccc3)[nH]c2c1: N, 237.4

CCc1ccc2nc(Cl)[nH]c2c1

- CCc1ccc2[nH+]c(Cl)[nH]c2c1: N, 224.5

CCc1ccc2nc(F)[nH]c2c1

- CCc1ccc2[nH+]c(F)[nH]c2c1: N, 220.3

CCc1ccc2nc(N)[nH]c2c1

- CCc1ccc2nc([NH3+])[nH]c2c1: N, 201.1

CCc1ccc2nc(NC(C)=O)[nH]c2c1

- CCc1ccc2[nH+]c(NC(C)=O)[nH]c2c1: N, 230.5

CCc1ccc2nc(O)[nH]c2c1

- CCc1ccc2[nH+]c(O)[nH]c2c1: N, 224.7
- CCc1ccc2nc([OH2+])[nH]c2c1: O, 165.2

CCc1ccc2nc(OC)[nH]c2c1

- CCc1ccc2[nH+]c(OC)[nH]c2c1: N, 229.1
- CCc1ccc2nc([OH+]C)[nH]c2c1: O, 176.4

CCc1ccc2nc(S(C)(=O)=O)[nH]c2c1

- CCc1ccc2[nH+]c(S(C)(=O)=O)[nH]c2c1: N, 221.5
- CCc1ccc2nc(S(C)(=O)=[OH+])[nH]c2c1: O, 197.2

CCc1ccc2nc(S)[nH]c2c1

- CCc1ccc2[nH+]c(S)[nH]c2c1: N, 228.3
- CCc1ccc2nc([SH2+])[nH]c2c1: S, 181.8